**Bonds broken and formed (calculated, isolated molecules, 298.15 K, bond dissociation enthalpies in kJ/mol, from a machine-learned potential, ±2 kJ/mol)**

COC(=O)CC(O)(C=O)OC + hydrogen ([H][H]) → COC(O)(C=O)CC(=O)O + methane (C)
Broken: O-C in COC(=O)CC(O)(C=O)OC 375.2, H-H in hydrogen ([H][H]) 435.4
Formed: O-H in COC(O)(C=O)CC(=O)O 462.5, C-H in methane (C) 438.0
ΔH = 810.6 - 900.5 = -89.9 kJ/mol

COC(C)(O)Br + methane (C) → ethane (CC) + COC(O)Br
Broken: C-C in COC(C)(O)Br 368.0, C-H in methane (C) 438.0
Formed: C-C in ethane (CC) 376.5, C-H in COC(O)Br 396.1
ΔH = 806.0 - 772.6 = 33.4 kJ/mol

COC(C)(O)C(C)=O + ammonia (N) → CON + CC(=O)C(C)O
Broken: O-C in COC(C)(O)C(C)=O 303.3, N-H in ammonia (N) 448.6
Formed: O-N in CON 231.3, C-H in CC(=O)C(C)O 328.5
ΔH = 751.9 - 559.8 = 192.1 kJ/mol